Conformers of CC(=O)Nc1cccc(/C=N/[C@@H]2CCCC[C@@H]3CCC[C@@H]32)c1, calculated (isolated molecules, atoms numbered as in the SMILES, hydrogens last, ±0.1 kcal/mol)

conformer: shape | relative energy (kcal/mol)
- 1: C1-C2-N4-C5 178°; C2-N4-C5-C6 -177°; C8-C9-C10-N11 3°; C10-N11-C12-C13 -112° | 0.00
- 2: C1-C2-N4-C5 -177°; C2-N4-C5-C6 -1°; C8-C9-C10-N11 2°; C10-N11-C12-C13 -112° | 0.31
- 3: C1-C2-N4-C5 178°; C2-N4-C5-C6 -173°; C8-C9-C10-N11 -178°; C10-N11-C12-C13 -116° | 0.47
- 4: C1-C2-N4-C5 -178°; C2-N4-C5-C6 -3°; C8-C9-C10-N11 -3°; C10-N11-C12-C13 -123° | 2.27